## Calculated conformers (gas phase, atoms numbered as in the SMILES, hydrogens last, ±0.4 kJ/mol)

### O[C@@H]1C=C[C@@H](Cc2ccccc2)C=C1

conformer	shape	energy above the lowest (kJ/mol)
1	H15-O1-C2-C3 62°; C4-C5-C6-C7 -62°; C5-C6-C7-C8 -76°	0.00
2	H15-O1-C2-C3 62°; C4-C5-C6-C7 -174°; C5-C6-C7-C8 -101°	0.05
3	H15-O1-C2-C3 62°; C4-C5-C6-C7 62°; C5-C6-C7-C8 -89°	0.85

### C[Si](C)(C)CC=C=Cc1ccncc1

conformer	shape	energy above the lowest (kJ/mol)
1	C1-Si2-C5-C6 -48°; Si2-C5-C6-C7 -98°; C7-C8-C9-C10 14°	0.00
2	C1-Si2-C5-C6 -57°; Si2-C5-C6-C7 116°; C7-C8-C9-C10 -177°	0.38
3	C1-Si2-C5-C6 64°; Si2-C5-C6-C7 -109°; C7-C8-C9-C10 -170°	0.69
4	C1-Si2-C5-C6 -59°; Si2-C5-C6-C7 -105°; C7-C8-C9-C10 -3°	0.74
5	C1-Si2-C5-C6 179°; Si2-C5-C6-C7 3°; C7-C8-C9-C10 -1°	2.70

### CC(=O)C[C@H](OC(C)=O)C(C)(C)C

conformer	shape	energy above the lowest (kJ/mol)
1	C1-C2-C4-C5 -84°; C2-C4-C5-O6 -59°; C4-C5-O6-C7 94°; C5-O6-C7-C8 -173°; C4-C5-C10-C11 60°	0.00
2	C1-C2-C4-C5 141°; C2-C4-C5-O6 -115°; C4-C5-O6-C7 67°; C5-O6-C7-C8 179°; C4-C5-C10-C11 60°	3.66
3	C1-C2-C4-C5 170°; C2-C4-C5-O6 -65°; C4-C5-O6-C7 130°; C5-O6-C7-C8 -171°; C4-C5-C10-C11 55°	3.90
4	C1-C2-C4-C5 72°; C2-C4-C5-O6 -148°; C4-C5-O6-C7 81°; C5-O6-C7-C8 180°; C4-C5-C10-C11 -58°	6.38
5	C1-C2-C4-C5 -68°; C2-C4-C5-O6 64°; C4-C5-O6-C7 80°; C5-O6-C7-C8 -180°; C4-C5-C10-C11 -51°	7.67

### COC(=O)[C@H](O)[C@H](C)O

conformer	shape	energy above the lowest (kJ/mol)
1	C1-O2-C3-O4 2°; O2-C3-C5-O6 179°; C3-C5-O6-H14 6°; C3-C5-C7-C8 -178°; C5-C7-O9-H19 56°; hydrogen bond O6-H···O4 2.02 Å	0.00
2	C1-O2-C3-O4 1°; O2-C3-C5-O6 -160°; C3-C5-O6-H14 -20°; C3-C5-C7-C8 -71°; C5-C7-O9-H19 -46°; hydrogen bond O6-H···O4 2.08 Å; hydrogen bond O9-H···O6 2.14 Å	4.43
3	C1-O2-C3-O4 1°; O2-C3-C5-O6 179°; C3-C5-O6-H14 2°; C3-C5-C7-C8 50°; C5-C7-O9-H19 59°; hydrogen bond O6-H···O4 2.06 Å	7.72
4	C1-O2-C3-O4 -2°; O2-C3-C5-O6 -96°; C3-C5-O6-H14 -85°; C3-C5-C7-C8 -172°; C5-C7-O9-H19 -61°; hydrogen bond O6-H···O9 2.16 Å; hydrogen bond O9-H···O4 2.05 Å	8.24

19
COC(=O)[C@H](O)[C@H](C)O conformer 1, 0.00 kJ/mol
C 2.4955 -1.7581 -0.6742
O 1.4483 -1.1035 0.0572
C 0.2820 -1.0498 -0.5760
O 0.0663 -1.5306 -1.6621
C -0.7807 -0.3264 0.2240
O -1.9706 -0.2992 -0.5271
C -0.3496 1.1067 0.5336
C -1.3870 1.8220 1.3765
O -0.0998 1.7867 -0.6833
H 2.6701 -1.2404 -1.6128
H 3.3692 -1.7068 -0.0361
H 2.2225 -2.7902 -0.8751
H -0.9311 -0.8722 1.1609
H -1.8001 -0.8337 -1.3141
H 0.6052 1.0730 1.0559
H -1.5079 1.3296 2.3415
H -2.3506 1.8243 0.8692
H -1.0738 2.8498 1.5443
H -0.9078 1.7187 -1.2023

19
COC(=O)[C@H](O)[C@H](C)O conformer 2, 4.43 kJ/mol
C -1.7225 2.2634 -0.5744
O -0.7541 1.4359 0.0890
C 0.1384 0.8697 -0.7179
O 0.1797 1.0345 -1.9138
C 1.1082 -0.0354 0.0079
O 2.2521 -0.2083 -0.8012
C 0.4949 -1.4139 0.3000
C -0.5803 -1.3974 1.3606
O 1.5295 -2.2579 0.7603
H -2.3016 1.6705 -1.2770
H -2.3547 2.6546 0.2134
H -1.2240 3.0677 -1.1074
H 1.4126 0.4221 0.9497
H 1.9841 0.0231 -1.6996
H 0.0907 -1.8007 -0.6448
H -0.1961 -0.9502 2.2765
H -1.4529 -0.8363 1.0353
H -0.8788 -2.4206 1.5774
H 2.2748 -2.1210 0.1661

19
COC(=O)[C@H](O)[C@H](C)O conformer 3, 7.72 kJ/mol
C -0.1056 -2.3341 -1.3866
O 0.3918 -1.3808 -0.4322
C -0.5431 -0.8452 0.3617
O -1.7133 -1.1291 0.3089
C 0.0254 0.1738 1.3263
O -1.0151 0.6985 2.1071
C 0.7533 1.3168 0.5975
C -0.0851 1.9254 -0.5102
O 2.0268 0.9028 0.1415
H -0.5618 -3.1730 -0.8697
H -0.8413 -1.8647 -2.0333
H 0.7604 -2.6543 -1.9530
H 0.7619 -0.3339 1.9559
H -1.8216 0.2405 1.8418
H 0.9445 2.0672 1.3634
H -0.2390 1.2081 -1.3190
H -1.0573 2.2333 -0.1285
H 0.4243 2.7930 -0.9227
H 1.8950 0.1558 -0.4489

19
COC(=O)[C@H](O)[C@H](C)O conformer 4, 8.24 kJ/mol
C -1.0507 3.0886 -0.7886
O -0.2371 1.9212 -0.9754
C -0.5533 0.8902 -0.1971
O -1.4317 0.9233 0.6369
C 0.2908 -0.3406 -0.4944
O -0.4267 -1.1684 -1.3856
C 0.6042 -1.0854 0.8047
C 1.5979 -2.2014 0.5855
O -0.5942 -1.6693 1.2973
H -2.0903 2.8547 -0.9995
H -0.9627 3.4462 0.2334
H -0.6697 3.8213 -1.4891
H 1.2051 -0.0306 -0.9973
H -1.0054 -1.7035 -0.8277
H 0.9993 -0.3680 1.5317
H 1.2312 -2.8862 -0.1764
H 2.5576 -1.8005 0.2634
H 1.7392 -2.7526 1.5122
H -1.2034 -0.9390 1.4660

### COC(=O)[C@H](O)[C@@H](C)O

conformer	shape	energy above the lowest (kJ/mol)
1	C1-O2-C3-O4 1°; O2-C3-C5-O6 -176°; C3-C5-O6-H14 -7°; C3-C5-C7-C8 53°; C5-C7-O9-H19 -52°; hydrogen bond O6-H···O4 2.06 Å	0.00
2	C1-O2-C3-O4 2°; O2-C3-C5-O6 -174°; C3-C5-O6-H14 3°; C3-C5-C7-C8 -68°; C5-C7-O9-H19 55°; hydrogen bond O6-H···O4 2.00 Å	1.49
3	C1-O2-C3-O4 -1°; O2-C3-C5-O6 -114°; C3-C5-O6-H14 -83°; C3-C5-C7-C8 -56°; C5-C7-O9-H19 -58°; hydrogen bond O6-H···O9 2.18 Å; hydrogen bond O9-H···O4 2.09 Å	5.41
4	C1-O2-C3-O4 0°; O2-C3-C5-O6 179°; C3-C5-O6-H14 2°; C3-C5-C7-C8 171°; C5-C7-O9-H19 53°; hydrogen bond O6-H···O4 2.02 Å	5.71
5	C1-O2-C3-O4 -1°; O2-C3-C5-O6 -36°; C3-C5-O6-H14 41°; C3-C5-C7-C8 178°; C5-C7-O9-H19 61°; hydrogen bond O9-H···O4 2.04 Å	8.16

19
COC(=O)[C@H](O)[C@@H](C)O conformer 1, 0.00 kJ/mol
C 0.5772 2.1054 1.9556
O -0.0853 1.5321 0.8179
C -0.4379 0.2578 0.9659
O -0.2439 -0.3963 1.9620
C -1.0920 -0.3055 -0.2724
O -1.5263 -1.6196 -0.0146
C -0.1299 -0.3091 -1.4684
C 1.1859 -0.9972 -1.1525
O -0.7872 -0.9273 -2.5566
H 1.4782 1.5433 2.1847
H 0.8178 3.1217 1.6685
H -0.0838 2.0923 2.8176
H -1.9538 0.3130 -0.5306
H -1.1904 -1.8510 0.8607
H 0.0481 0.7230 -1.7682
H 1.0081 -2.0107 -0.7940
H 1.7897 -1.0496 -2.0551
H 1.7473 -0.4538 -0.3913
H -1.1217 -1.7687 -2.2292

19
COC(=O)[C@H](O)[C@@H](C)O conformer 2, 1.49 kJ/mol
C -2.1242 1.2123 1.3165
O -0.8048 0.7257 1.0258
C -0.3588 1.0315 -0.1874
O -0.9667 1.7002 -0.9884
C 1.0269 0.4849 -0.4714
O 1.4511 0.9947 -1.7156
C 1.0703 -1.0430 -0.5640
C 0.8079 -1.7827 0.7261
O 0.1252 -1.4856 -1.5204
H -2.8391 0.7849 0.6192
H -2.3329 0.8912 2.3297
H -2.1484 2.2955 1.2404
H 1.6987 0.8173 0.3253
H 0.7483 1.5850 -2.0173
H 2.0841 -1.2695 -0.9109
H 0.9897 -2.8436 0.5713
H 1.4695 -1.4264 1.5147
H -0.2207 -1.6482 1.0469
H 0.3242 -1.0240 -2.3405

19
COC(=O)[C@H](O)[C@@H](C)O conformer 3, 5.41 kJ/mol
C -1.7912 2.1310 -1.0130
O -0.5903 1.3552 -1.1428
C -0.6505 0.1423 -0.5956
O -1.6229 -0.2848 -0.0148
C 0.6406 -0.6449 -0.7654
O 0.4053 -1.7548 -1.5986
C 1.1438 -1.1030 0.6053
C 1.3477 0.0445 1.5750
O 0.2616 -2.0902 1.1187
H -2.6212 1.6132 -1.4847
H -2.0200 2.2940 0.0367
H -1.5853 3.0690 -1.5135
H 1.3796 -0.0135 -1.2539
H 0.0355 -2.4380 -1.0265
H 2.0867 -1.6230 0.4363
H 1.7401 -0.3363 2.5147
H 2.0507 0.7738 1.1719
H 0.4047 0.5516 1.7830
H -0.6149 -1.6863 1.1672

19
COC(=O)[C@H](O)[C@@H](C)O conformer 4, 5.71 kJ/mol
C -0.1408 3.0266 0.4619
O 0.3042 1.6662 0.3207
C -0.2893 0.9834 -0.6652
O -1.1346 1.4521 -1.3862
C 0.1976 -0.4480 -0.7845
O -0.5010 -1.0651 -1.8330
C 0.0069 -1.2358 0.5243
C 0.2883 -2.7036 0.3049
O 0.9086 -0.7903 1.5209
H -1.2083 3.0515 0.6595
H 0.4187 3.4275 1.2983
H 0.0722 3.5804 -0.4475
H 1.2725 -0.4247 -0.9957
H -1.0781 -0.3913 -2.2128
H -1.0310 -1.1045 0.8541
H 0.1673 -3.2356 1.2460
H 1.3155 -2.8323 -0.0347
H -0.3863 -3.1186 -0.4376
H 0.8174 0.1620 1.6066

### Nc1ocnc1[C@H](F)C[C@@]1(B(O)OB(O)O)CO1

conformer	shape	energy above the lowest (kJ/mol)
1	H19-N1-C2-O3 172°; N5-C6-C7-F8 177°; C6-C7-C9-C10 -69°; C7-C9-C10-B11 78°; C9-C10-B11-O12 -148°; hydrogen bond O12-H···O18 2.22 Å; hydrogen bond O15-H···O12 1.97 Å	0.00
2	H19-N1-C2-O3 167°; N5-C6-C7-F8 -168°; C6-C7-C9-C10 -163°; C7-C9-C10-B11 71°; C9-C10-B11-O12 -150°; hydrogen bond O12-H···O18 2.19 Å; hydrogen bond O15-H···N5 1.98 Å	28.78
3	H19-N1-C2-O3 -29°; N5-C6-C7-F8 -115°; C6-C7-C9-C10 -57°; C7-C9-C10-B11 71°; C9-C10-B11-O12 -131°; hydrogen bond O12-H···O18 2.20 Å	30.19
4	H19-N1-C2-O3 40°; N5-C6-C7-F8 -160°; C6-C7-C9-C10 -66°; C7-C9-C10-B11 78°; C9-C10-B11-O12 26°; hydrogen bond O12-H···O16 2.01 Å	36.53